# Reaction thermochemistry, calculated (isolated molecules, 298.15 K, ±2 kJ/mol)

| reaction | type | ΔH (kJ/mol) |
| --- | --- | --- |
| NCCNC(F)Cl + hydrogen chloride, Cl ⇌ NCCNCF + chlorine, ClCl | reverse of the chlorination of a saturated carbon | 129 |